# Electron affinities of radicals (computed, gas phase, 298.15 K, from a machine-learned potential, ±0.5 kcal/mol)

radical: anion; electron affinity (kcal/mol)
- [NH]CC1CCCC(O[N+](=O)[O-])C1: [NH-]CC1CCCC(O[N+](=O)[O-])C1; 26.0
- CC([N]CC1CCc2sccc21)c1nn[nH]n1: CC([N-]CC1CCc2sccc21)c1nn[nH]n1; 34.8
- C=CCN(C)C(=O)[CH]NC(C)=O: C=CCN(C)C(=O)[CH-]NC(C)=O; 37.2
- [CH2]C(=O)NC(C)(OC)OC: [CH2-]C(=O)NC(C)(OC)OC; 39.7
- [CH2]C(=O)NCC(=O)N(C)CC=C: C=CCN(C)C(=O)CNC([CH2-])=O; 41.7
- CCc1cccc(O[CH]S(C)(=O)=O)c1: CCc1cccc(O[CH-]S(C)(=O)=O)c1; 50.4
- [O]CCCCCCBr: [O-]CCCCCCBr; 50.8
- [NH]c1nccc(C2CC2)n1: [NH-]c1nccc(C2CC2)n1; 55.2
- CCc1cc(C[O])on1: CCc1cc(C[O-])on1; 56.0
- [CH2]S(=O)(=O)COc1cccc(CC)c1: [CH2-]S(=O)(=O)COc1cccc(CC)c1; 59.2
- COC(C)([N]C(C)=O)OC: COC(C)([N-]C(C)=O)OC; 70.5
- C#CB[CH]C(C)=O: C#CB[CH-]C(C)=O; 72.2
- C=CCN(C)C(=O)C[N]C(C)=O: C=CCN(C)C(=O)C[N-]C(C)=O; 72.6
- C=CC[N]C(=O)OC[N+](=O)[O-]: C=CC[N-]C(=O)OC[N+](=O)[O-]; 77.8
- [C]#CBCC(C)=O: [C-]#CBCC(C)=O; 87.1
- CC(NCC1CCc2sccc21)C1=N[N]N=N1: CC(NCC1CCc2sccc21)c1nn[n-]n1; 94.2